Computed effects of one substituent (gas phase, 298.15 K, machine-learned potential, ±2 kJ/mol)

**Bond dissociation enthalpy**

| substituent | molecule | product | bond dissociation enthalpy (kJ/mol) |
| --- | --- | --- | --- |
| methylsulfonyl | CS(=O)(=O)c1cnc(C2CC2)cn1 | CS(=O)(=O)c1cnc(C2CC2)[c]n1 + [H] | 452.3 |
| tert-butyl | CC(C)(C)c1cnc(C2CC2)cn1 | CC(C)(C)c1cnc(C2CC2)[c]n1 + [H] | 444.2 |
| fluoro | Fc1cnc(C2CC2)cn1 | Fc1cnc(C2CC2)[c]n1 + [H] | 454.0 |
| formyl | O=Cc1cnc(C2CC2)cn1 | O=Cc1cnc(C2CC2)[c]n1 + [H] | 450.3 |
| ethynyl | C#Cc1cnc(C2CC2)cn1 | C#Cc1cnc(C2CC2)[c]n1 + [H] | 447.5 |
| dimethylamino | CN(C)c1cnc(C2CC2)cn1 | CN(C)c1cnc(C2CC2)[c]n1 + [H] | 445.7 |
| chloro | Clc1cnc(C2CC2)cn1 | Clc1cnc(C2CC2)[c]n1 + [H] | 451.8 |
| trifluoromethyl | FC(F)(F)c1cnc(C2CC2)cn1 | FC(F)(F)c1cnc(C2CC2)[c]n1 + [H] | 451.1 |
| acetoxy | CC(=O)Oc1cnc(C2CC2)cn1 | CC(=O)Oc1cnc(C2CC2)[c]n1 + [H] | 451.6 |
| hydroxymethyl | OCc1cnc(C2CC2)cn1 | OCc1cnc(C2CC2)[c]n1 + [H] | 451.2 |
| amino | Nc1cnc(C2CC2)cn1 | Nc1cnc(C2CC2)[c]n1 + [H] | 449.3 |
| hydroxy | Oc1cnc(C2CC2)cn1 | Oc1cnc(C2CC2)[c]n1 + [H] | 453.4 |

| substituent | molecule | product | bond dissociation enthalpy (kJ/mol) |
| --- | --- | --- | --- |
| methyl | CCNC(=O)c1cccc(CN)c1 | CC[NH] + NCc1cccc([C]=O)c1 | 402.6 |
| carboxy | NCc1cccc(C(=O)NCC(=O)O)c1 | NCc1cccc([C]=O)c1 + [NH]CC(=O)O | 401.1 |
| amino | NCNC(=O)c1cccc(CN)c1 | [NH]CN + NCc1cccc([C]=O)c1 | 402.7 |
| trifluoromethyl | NCc1cccc(C(=O)NCC(F)(F)F)c1 | NCc1cccc([C]=O)c1 + [NH]CC(F)(F)F | 406.0 |
| hydroxy | NCc1cccc(C(=O)NCO)c1 | NCc1cccc([C]=O)c1 + [NH]CO | 408.6 |
| ethynyl | C#CCNC(=O)c1cccc(CN)c1 | C#CC[NH] + NCc1cccc([C]=O)c1 | 403.1 |
| aminomethyl | NCCNC(=O)c1cccc(CN)c1 | [NH]CCN + NCc1cccc([C]=O)c1 | 404.8 |
| methylsulfonyl | CS(=O)(=O)CNC(=O)c1cccc(CN)c1 | CS(=O)(=O)C[NH] + NCc1cccc([C]=O)c1 | 411.0 |
| isopropyl | CC(C)CNC(=O)c1cccc(CN)c1 | CC(C)C[NH] + NCc1cccc([C]=O)c1 | 403.1 |
| mercapto | NCc1cccc(C(=O)NCS)c1 | NCc1cccc([C]=O)c1 + [NH]CS | 403.6 |
| hydroxymethyl | NCc1cccc(C(=O)NCCO)c1 | NCc1cccc([C]=O)c1 + [NH]CCO | 404.5 |
| methoxy | COCNC(=O)c1cccc(CN)c1 | COC[NH] + NCc1cccc([C]=O)c1 | 403.8 |

**Hydration of the carbonyl group with O**

| substituent | molecule | product | reaction enthalpy (kJ/mol) |
| --- | --- | --- | --- |
| ethynyl | C#CCC(=O)c1cccc(N)c1 | C#CCC(O)(O)c1cccc(N)c1 | -22.4 |
| mercapto | Nc1cccc(C(=O)CS)c1 | Nc1cccc(C(O)(O)CS)c1 | -28.5 |
| ethyl | CCCC(=O)c1cccc(N)c1 | CCCC(O)(O)c1cccc(N)c1 | -12.2 |
| chloro | Nc1cccc(C(=O)CCl)c1 | Nc1cccc(C(O)(O)CCl)c1 | -28.9 |
| tert-butyl | CC(C)(C)CC(=O)c1cccc(N)c1 | CC(C)(C)CC(O)(O)c1cccc(N)c1 | -3.7 |
| phenyl | Nc1cccc(C(=O)Cc2ccccc2)c1 | Nc1cccc(C(O)(O)Cc2ccccc2)c1 | -19.2 |
| bromo | Nc1cccc(C(=O)CBr)c1 | Nc1cccc(C(O)(O)CBr)c1 | -25.5 |
| fluoro | Nc1cccc(C(=O)CF)c1 | Nc1cccc(C(O)(O)CF)c1 | -30.8 |
| dimethylamino | CN(C)CC(=O)c1cccc(N)c1 | CN(C)CC(O)(O)c1cccc(N)c1 | -29.4 |
| cyclopropyl | Nc1cccc(C(=O)CC2CC2)c1 | Nc1cccc(C(O)(O)CC2CC2)c1 | -17.7 |
| acetoxy | CC(=O)OCC(=O)c1cccc(N)c1 | CC(=O)OCC(O)(O)c1cccc(N)c1 | -21.2 |
| amino | NCC(=O)c1cccc(N)c1 | NCC(O)(O)c1cccc(N)c1 | -27.1 |